## Geometry, computed (gas phase, Å, at the energy minimum)

### CC(C)(CBr)c1ccnn1C(=O)O[C@@H]1CC[C@@H]2CNC[C@H]2C1, C16H24BrN3O2

46
CC(C)(CBr)c1ccnn1C(=O)O[C@@H]1CC[C@@H]2CNC[C@H]2C1 C16H24BrN3O2
C -1.0185 2.6227 0.9745
H -1.5402 -3.1030 0.5569
H -0.8274 -3.9506 -0.8087
O -0.4787 -0.8141 0.1694
H 0.7140 -2.7475 1.5426
C -0.5254 -1.8532 -0.8483
C -2.4778 4.6267 0.8682
H 3.4116 -4.6997 0.6420
H -1.4061 -1.6761 -1.4628
C 0.5285 2.0710 2.4761
H -3.7115 2.0905 0.9396
H -0.4819 4.0559 2.5443
N -0.5308 1.3358 0.7916
C -0.3411 3.1044 2.0664
H -3.1747 5.1728 0.2398
H 0.4681 -4.4628 1.2224
C -0.7879 0.4034 -0.2337
N 4.0880 -3.1175 -0.6022
C -3.3505 2.4652 -0.0163
H -3.1620 1.6316 -0.6841
H -2.3128 4.2992 -1.7475
H 3.2531 -3.0971 1.3779
C 1.8016 -3.4590 -0.1633
C 1.9504 -2.0964 -0.8306
H 2.0276 -1.3485 -0.0329
C -1.5381 3.7675 -1.1933
H 4.8505 -2.6093 -0.1832
H -1.2242 2.9072 -1.7750
C 3.3077 -2.2393 -1.5022
C -0.6550 -3.1572 -0.0769
H -4.1367 3.0815 -0.4548
C 0.5915 -3.4879 0.7482
H 3.1938 -2.7195 -2.4788
O -1.2305 0.7058 -1.3113
Br -3.4011 4.4323 2.5744
H -0.6870 4.4358 -1.0596
N 0.4165 1.0033 1.7197
H 3.8130 -1.2865 -1.6589
C 3.1833 -3.6539 0.4367
H 1.6653 -4.2049 -0.9578
H 1.2275 2.0681 3.2951
H -1.6120 5.2506 1.0688
C 0.7442 -1.7742 -1.6909
H 0.8114 -0.7878 -2.1517
H 0.6587 -2.5052 -2.5005
C -2.0941 3.3201 0.1704

Rotational constants (GHz): 0.591, 0.092, 0.090

### CC(C)(CBr)c1ccnn1C(=O)O[C@@H]1CC[C@H]2CNC[C@H]2C1, C16H24BrN3O2

46
CC(C)(CBr)c1ccnn1C(=O)O[C@@H]1CC[C@H]2CNC[C@H]2C1 C16H24BrN3O2
C -3.1672 -0.8942 1.6981
C 3.8422 0.4846 -1.3898
H -3.6376 -1.5101 -0.3150
H 1.9624 4.0302 -2.2733
C -2.7899 -1.0952 0.2343
C 0.2908 3.3557 -0.9574
C -2.5920 -0.8256 3.9855
H -1.7013 0.5013 2.5029
C -1.9878 -0.5439 2.6176
O -0.0435 -0.1624 0.5130
H 0.0794 -1.0780 2.9414
H 1.9576 1.0283 -4.2786
N -3.2957 -2.0959 3.7711
C 0.6766 -0.0508 -0.5841
C -0.7741 -1.4385 2.3654
H -2.5737 -0.1207 -0.2077
H -1.7948 -3.0200 0.3649
H -0.2880 4.2360 -0.7350
H 3.3597 2.9752 -3.7241
H 4.7584 0.1447 -1.8692
H -4.0344 -2.2354 4.4425
H -4.8871 -2.0687 2.3346
N 0.8472 1.3082 -0.9243
H -3.8797 -0.0683 1.7591
H 0.4698 -2.1506 0.7453
C -0.4038 -1.5207 0.9011
H -3.2613 -0.0038 4.2674
C 3.8829 2.3977 -2.9622
H 4.2011 3.0705 -2.1671
C -1.5714 -1.9964 0.0557
N -0.0696 2.2008 -0.4460
H -0.9955 -2.4520 2.7072
C 1.4450 3.2407 -1.7616
H -3.4924 -3.0464 1.8975
C 2.4838 0.4127 -3.5544
O 1.1455 -0.9554 -1.2252
Br 3.9003 -0.4706 -4.5661
H -1.8389 -0.9364 4.7668
C 1.7968 1.9137 -1.7382
C -3.7973 -2.1173 2.3852
H 4.7680 1.9626 -3.4200
H 3.3163 -0.3857 -1.0109
H 4.1125 1.1320 -0.5554
H -1.2749 -2.0397 -0.9921
C 3.0056 1.2763 -2.3994
H 1.8503 -0.3885 -3.1997

Rotational constants (GHz): 0.525, 0.095, 0.087